Computed hydrolysis of the C(=O)-N bond with O by substituent (gas phase, 298.15 K, from a machine-learned potential, ±3 kJ/mol):

substituent: molecule; product; reaction enthalpy (kJ/mol)
methyl: CCC(=O)N(C)CC(C)=O; CCC(=O)O + CNCC(C)=O; 23
cyclopropyl: CC(=O)CN(C)C(=O)CC1CC1; CNCC(C)=O + O=C(O)CC1CC1; 24
ethyl: CCCC(=O)N(C)CC(C)=O; CCCC(=O)O + CNCC(C)=O; 24
H: CC(=O)CN(C)C(C)=O; CC(=O)O + CNCC(C)=O; 24
isopropyl: CC(=O)CN(C)C(=O)CC(C)C; CC(C)CC(=O)O + CNCC(C)=O; 24
tert-butyl: CC(=O)CN(C)C(=O)CC(C)(C)C; CC(C)(C)CC(=O)O + CNCC(C)=O; 24
amino: CC(=O)CN(C)C(=O)CN; CNCC(C)=O + NCC(=O)O; 25
benzyl: CC(=O)CN(C)C(=O)CCc1ccccc1; CNCC(C)=O + O=C(O)CCc1ccccc1; 26
aminomethyl: CC(=O)CN(C)C(=O)CCN; CNCC(C)=O + NCCC(=O)O; 27
dimethylphosphino: CC(=O)CN(C)C(=O)CP(C)C; CNCC(C)=O + CP(C)CC(=O)O; 27
vinyl: C=CCC(=O)N(C)CC(C)=O; C=CCC(=O)O + CNCC(C)=O; 27
acetoxy: CC(=O)CN(C)C(=O)COC(C)=O; CC(=O)OCC(=O)O + CNCC(C)=O; 27
trifluoromethyl: CC(=O)CN(C)C(=O)CC(F)(F)F; CNCC(C)=O + O=C(O)CC(F)(F)F; 29
dimethylamino: CC(=O)CN(C)C(=O)CN(C)C; CN(C)CC(=O)O + CNCC(C)=O; 29
fluoro: CC(=O)CN(C)C(=O)CF; CNCC(C)=O + O=C(O)CF; 29
methoxycarbonyl: COC(=O)CC(=O)N(C)CC(C)=O; CNCC(C)=O + COC(=O)CC(=O)O; 29
hydroxymethyl: CC(=O)CN(C)C(=O)CCO; CNCC(C)=O + O=C(O)CCO; 30
mercapto: CC(=O)CN(C)C(=O)CS; CNCC(C)=O + O=C(O)CS; 30
phenyl: CC(=O)CN(C)C(=O)Cc1ccccc1; CNCC(C)=O + O=C(O)Cc1ccccc1; 31
ethynyl: C#CCC(=O)N(C)CC(C)=O; C#CCC(=O)O + CNCC(C)=O; 31
formyl: CC(=O)CN(C)C(=O)CC=O; CNCC(C)=O + O=CCC(=O)O; 31
methoxy: COCC(=O)N(C)CC(C)=O; CNCC(C)=O + COCC(=O)O; 32
nitro: CC(=O)CN(C)C(=O)C[N+](=O)[O-]; CNCC(C)=O + O=C(O)C[N+](=O)[O-]; 32
chloro: CC(=O)CN(C)C(=O)CCl; CNCC(C)=O + O=C(O)CCl; 33
methylthio: CSCC(=O)N(C)CC(C)=O; CNCC(C)=O + CSCC(=O)O; 33
4-pyridyl: CC(=O)CN(C)C(=O)Cc1ccncc1; CNCC(C)=O + O=C(O)Cc1ccncc1; 33
hydroxy: CC(=O)CN(C)C(=O)CO; CNCC(C)=O + O=C(O)CO; 33
cyano: CC(=O)CN(C)C(=O)CC#N; CNCC(C)=O + N#CCC(=O)O; 35
bromo: CC(=O)CN(C)C(=O)CBr; CNCC(C)=O + O=C(O)CBr; 36
acetyl: CC(=O)CC(=O)N(C)CC(C)=O; CC(=O)CC(=O)O + CNCC(C)=O; 37
carboxy: CC(=O)CN(C)C(=O)CC(=O)O; CNCC(C)=O + O=C(O)CC(=O)O; 39
methylsulfonyl: CC(=O)CN(C)C(=O)CS(C)(=O)=O; CNCC(C)=O + CS(=O)(=O)CC(=O)O; 43